**Calculated tautomers (isolated molecules, 298.15 K, ±1.7 kJ/mol)**

tautomer A: tautomer B; ΔH (A to B) (kJ/mol); ΔG (A to B) (kJ/mol)
NC(=O)CC(N)=O: N=C(O)CC(N)=O; 57.6; 59.1
NC(=O)CC(N)=O: N=C(O)CC(=N)O; 111.1; 112.7
NC(=O)CC(N)=O: N=C(O)C=C(N)O; 111.2; 115.6
NC(=O)CC(N)=O: NC(=O)C=C(N)O; 31.8; 36.6
NCC(=O)CC(=O)B(O)O: NCC(O)=CC(=O)B(O)O; -12.2; -9.7
NCC(=O)CC(=O)B(O)O: N=CC(O)CC(=O)B(O)O; 26.8; 30.6
NCC(=O)CC(=O)B(O)O: NCC(=O)C=C(O)B(O)O; -19.7; -18.3
NCC(=O)CC(=O)B(O)O: N=CC(O)C=C(O)B(O)O; 47.7; 48.6
NCC(=O)CC(=O)C1CCC1: NC=C(O)C=C(O)C1CCC1; 38.2; 44.4
NCC(=O)CC(=O)C1CCC1: N=CC(O)CC(=O)C1CCC1; 26.3; 30.3
NCC(=O)CC(=O)C1CCC1: N=CC(O)C=C(O)C1CCC1; 58.2; 65.4
NCC(=O)CC(=O)C1CCC1: NCC(O)=CC(O)=C1CCC1; 64.0; 67.5
NCC(=O)CC(N)=O: N=C(O)C=C(O)CN; 56.6; 61.3
NCC(=O)CC(N)=O: N=CC(O)CC(=N)O; 82.4; 89.7
NCC(=O)CC(N)=O: NC=C(O)C=C(N)O; 92.2; 97.1
NCC(=O)CC(N)=O: N=C(O)CC(=O)CN; 53.4; 55.3